# Computed conformers of Cc1cc(C(=O)O)co1 (gas phase, atoms numbered as in the SMILES, hydrogens last, ±0.1 kcal/mol)

conformer: shape, energy above the lowest (kcal/mol)
1: C3-C4-C5-O6 0°; C4-C5-O7-H14 -180°, 0.00
2: C3-C4-C5-O6 180°; C4-C5-O7-H14 -180°, 0.36
3: C3-C4-C5-O6 -1°; C4-C5-O7-H14 180°, 1.16
4: C3-C4-C5-O6 180°; C4-C5-O7-H14 0°, 5.88
5: C3-C4-C5-O6 0°; C4-C5-O7-H14 0°, 6.12